## Electron affinities of radicals, computed (isolated molecules, 298.15 K, ±0.5 kcal/mol)

radical	anion	electron affinity (kcal/mol)
OC[N]c1ccccc1	OC[N-]c1ccccc1	44.8
[O]CNc1ccccc1	[O-]CNc1ccccc1	56.4
CN=C([CH]C#N)C(N)=O	CN=C([CH-]C#N)C(N)=O	61.7
NC(=O)CC(=O)[CH]CO	NC(=O)CC(=O)[CH-]CO	64.0
[CH2]C(=O)c1cscc1C(N)=O	[CH2-]C(=O)c1cscc1C(N)=O	64.1
NC(=O)[CH]C(=O)CCO	NC(=O)[CH-]C(=O)CCO	74.9
CC(=O)c1cscc1C([NH])=O	CC(=O)c1cscc1C([NH-])=O	78.1
[NH]C(=O)CC(=O)CCO	[NH-]C(=O)CC(=O)CCO	82.5
CN=C(CC#N)C([NH])=O	CN=C(CC#N)C([NH-])=O	84.3